# Enthalpies of isomers, calculated (gas phase, 298.15 K)

## C8H8FNO2 (±2 kJ/mol)

isomer	ΔH relative to the lowest isomer listed (kJ/mol)
O=N[C@H](CF)Oc1ccccc1	208.9
COc1cccc(F)c1/C=N/O	139.5
O=C(CCF)/N=C/c1ccco1	33.8
CC#C[C@H]1C(=O)NC(=O)[C@@H]1CF	0.0

## C11H13NO3 (±1 kJ/mol)

isomer	ΔH relative to the lowest isomer listed (kJ/mol)
NCCC(=O)/C=C(/O)Oc1ccccc1	57.9
NCCC(=O)/C=C(\O)Oc1ccccc1	0.0